## Electron affinities of radicals, calculated (gas phase, 298.15 K, machine-learned potential, ±0.5 kcal/mol)

| radical | anion | electron affinity (kcal/mol) |
| --- | --- | --- |
| CC([NH])(O)C(N)=O | CC([NH-])(O)C(N)=O | 39.6 |
| CC(N)([O])C(N)=O | CC(N)([O-])C(N)=O | 61.7 |
| CC(N)(O)C([NH])=O | CC(N)(O)C([NH-])=O | 77.8 |
| [CH2]C(=O)NC1CCCC(OC(C)=O)O1 | [CH2-]C(=O)NC1CCCC(OC(C)=O)O1 | 39.8 |
| CC(=O)[N]C1CCCC(OC(C)=O)O1 | CC(=O)[N-]C1CCCC(OC(C)=O)O1 | 72.1 |
| [CH2]C(=O)OC1CCCC(NC(C)=O)O1 | [CH2-]C(=O)OC1CCCC(NC(C)=O)O1 | 51.9 |